Isomers of C7H14N2O2 (calculated, gas phase, 298.15 K, from a machine-learned potential, ±0.9 kJ/mol)

| isomer | relative enthalpy (kJ/mol) |
| --- | --- |
| COC(=O)CN[C@@H]1C[C@@H]1CN | 4 |
| COC(=O)CN[C@@H]1C[C@H]1CN | 0 |